**Effects of one substituent, calculated (isolated molecules, 298.15 K, from a machine-learned potential, ±0.5 kcal/mol)**

**Bond dissociation enthalpy**

substituent: molecule | product | bond dissociation enthalpy (kcal/mol)
- ethyl: CCC(N)CO | CC[CH]N + [CH2]O | 82.5
- aminomethyl: NCC(N)CO | N[CH]CN + [CH2]O | 81.5
- benzyl: NC(CO)Cc1ccccc1 | N[CH]Cc1ccccc1 + [CH2]O | 82.3
- H: ethanolamine, NCCO | [CH2]N + [CH2]O | 81.7
- 2-hydroxyethyl: NC(CO)CCO | N[CH]CCO + [CH2]O | 82.4
- chloro: NC(Cl)CO | N[CH]Cl + [CH2]O | 86.5
- trifluoromethoxy: NC(CO)OC(F)(F)F | N[CH]OC(F)(F)F + [CH2]O | 88.9
- propargyl: C#CCC(N)CO | C#CC[CH]N + [CH2]O | 82.7
- bromo: NC(Br)CO | N[CH]Br + [CH2]O | 87.1
- hydroxy: NC(O)CO | N[CH]O + [CH2]O | 85.4
- trifluoromethyl: NC(CO)C(F)(F)F | N[CH]C(F)(F)F + [CH2]O | 81.5

**Deprotonation enthalpy**

substituent: molecule, product, deprotonation enthalpy (kcal/mol)
- aminomethyl: [N-]=[N+]=NC(=O)CC(O)CCN, [N-]=[N+]=NC(=O)[CH-]C(O)CCN, 345.7
- tert-butyl: CC(C)(C)CC(O)CC(=O)N=[N+]=[N-], CC(C)(C)CC(O)[CH-]C(=O)N=[N+]=[N-], 347.8
- formyl: [N-]=[N+]=NC(=O)CC(O)CC=O, [N-]=[N+]=NC(=O)[CH-]C(O)CC=O, 343.2
- H: CC(O)CC(=O)N=[N+]=[N-], CC(O)[CH-]C(=O)N=[N+]=[N-], 349.4
- ethyl: CCCC(O)CC(=O)N=[N+]=[N-], CCCC(O)[CH-]C(=O)N=[N+]=[N-], 348.7
- phenyl: [N-]=[N+]=NC(=O)CC(O)Cc1ccccc1, [N-]=[N+]=NC(=O)[CH-]C(O)Cc1ccccc1, 346.6
- carboxy: [N-]=[N+]=NC(=O)CC(O)CC(=O)O, [N-]=[N+]=NC(=O)[CH-]C(O)CC(=O)O, 336.9
- acetyl: CC(=O)CC(O)CC(=O)N=[N+]=[N-], CC(=O)CC(O)[CH-]C(=O)N=[N+]=[N-], 344.3

**Proton affinity**

substituent: molecule, product, proton affinity (kcal/mol)
- methylthio: C=Cc1nc(SC)cs1, C=Cc1[nH+]c(SC)cs1, 222.0
- hydroxymethyl: C=Cc1nc(CO)cs1, C=Cc1[nH+]c(CO)cs1, 224.3
- acetoxy: C=Cc1nc(OC(C)=O)cs1, C=Cc1[nH+]c(OC(C)=O)cs1, 221.2
- cyano: C=Cc1nc(C#N)cs1, C=Cc1[nH+]c(C#N)cs1, 207.1
- methylsulfonyl: C=Cc1nc(S(C)(=O)=O)cs1, C=Cc1[nH+]c(S(C)(=O)=O)cs1, 213.1
- fluoro: C=Cc1nc(F)cs1, C=Cc1[nH+]c(F)cs1, 210.5
- methoxycarbonyl: C=Cc1nc(C(=O)OC)cs1, C=Cc1[nH+]c(C(=O)OC)cs1, 222.0
- hydroxy: C=Cc1nc(O)cs1, C=Cc1[nH+]c(O)cs1, 216.7
- acetyl: C=Cc1nc(C(C)=O)cs1, C=Cc1[nH+]c(C(C)=O)cs1, 219.7
- amino: C=Cc1nc(N)cs1, C=Cc1[nH+]c(N)cs1, 221.4
- phenyl: C=Cc1nc(-c2ccccc2)cs1, C=Cc1[nH+]c(-c2ccccc2)cs1, 224.1
- formyl: C=Cc1nc(C=O)cs1, C=Cc1[nH+]c(C=O)cs1, 216.1
- chloro: C=Cc1nc(Cl)cs1, C=Cc1[nH+]c(Cl)cs1, 214.3
- carboxy: C=Cc1nc(C(=O)O)cs1, C=Cc1[nH+]c(C(=O)O)cs1, 217.5
- aminomethyl: C=Cc1nc(CN)cs1, C=Cc1[nH+]c(CN)cs1, 228.2
- acetamido: C=Cc1nc(NC(C)=O)cs1, C=Cc1[nH+]c(NC(C)=O)cs1, 224.4
- H: C=Cc1nccs1, C=Cc1[nH+]ccs1, 220.0
- dimethylamino: C=Cc1nc(N(C)C)cs1, C=Cc1[nH+]c(N(C)C)cs1, 224.7
- benzyl: C=Cc1nc(Cc2ccccc2)cs1, C=Cc1[nH+]c(Cc2ccccc2)cs1, 227.1
- nitro: C=Cc1nc([N+](=O)[O-])cs1, C=Cc1[nH+]c([N+](=O)[O-])cs1, 207.2
- isopropyl: C=Cc1nc(C(C)C)cs1, C=Cc1[nH+]c(C(C)C)cs1, 224.7
- ethynyl: C#Cc1csc(C=C)n1, C#Cc1csc(C=C)[nH+]1, 219.5
- ethyl: C=Cc1nc(CC)cs1, C=Cc1[nH+]c(CC)cs1, 224.0
- methyl: C=Cc1nc(C)cs1, C=Cc1[nH+]c(C)cs1, 223.3
- carbamoyl: C=Cc1nc(C(N)=O)cs1, C=Cc1[nH+]c(C(N)=O)cs1, 217.7
- mercapto: C=Cc1nc(S)cs1, C=Cc1[nH+]c(S)cs1, 218.3
- cyclopropyl: C=Cc1nc(C2CC2)cs1, C=Cc1[nH+]c(C2CC2)cs1, 225.0
- bromo: C=Cc1nc(Br)cs1, C=Cc1[nH+]c(Br)cs1, 215.3
- trifluoromethyl: C=Cc1nc(C(F)(F)F)cs1, C=Cc1[nH+]c(C(F)(F)F)cs1, 210.1
- tert-butyl: C=Cc1nc(C(C)(C)C)cs1, C=Cc1[nH+]c(C(C)(C)C)cs1, 225.4
- vinyl: C=Cc1csc(C=C)n1, C=Cc1csc(C=C)[nH+]1, 221.5
- methoxy: C=Cc1nc(OC)cs1, C=Cc1[nH+]c(OC)cs1, 221.9